## Computed geometry (isolated molecules, Å, at the energy minimum)

### Nc1ccc([C@H](Cl)C[C@H]2CO2)cc1, C10H12ClNO

25
Nc1ccc([C@H](Cl)C[C@H]2CO2)cc1 C10H12ClNO
N 0.8899 4.0363 -0.6090
C 0.3084 2.7692 -0.5634
C -0.5007 2.3987 0.5157
C -1.0327 1.1222 0.5913
C -0.7757 0.1781 -0.4033
C -1.2919 -1.2259 -0.3060
Cl -3.0921 -1.2402 -0.1652
C -0.7155 -2.0045 0.8708
C 0.7765 -2.1148 0.7505
C 1.4773 -3.3504 1.0883
O 1.2401 -2.9989 -0.2782
C 0.0293 0.5505 -1.4750
C 0.5698 1.8277 -1.5580
H 1.1254 4.3535 -1.5342
H 0.3903 4.7417 -0.0946
H -0.7139 3.1203 1.2938
H -1.6735 0.8627 1.4240
H -1.0744 -1.7591 -1.2284
H -0.9760 -1.4988 1.8027
H -1.1538 -3.0022 0.8900
H 1.3320 -1.1848 0.8013
H 0.9055 -4.1975 1.4458
H 2.5144 -3.3109 1.3940
H 0.2435 -0.1683 -2.2555
H 1.1982 2.0954 -2.3974

Rotational constants (GHz): 0.945, 0.446, 0.346

### Nc1ccc([C@H](Cl)C[C@@H]2CO2)cc1, C10H12ClNO

25
Nc1ccc([C@H](Cl)C[C@@H]2CO2)cc1 C10H12ClNO
N -2.8931 0.9942 -3.3941
C -1.8970 0.8885 -2.4234
C -0.8598 -0.0382 -2.5695
C 0.0968 -0.1860 -1.5791
C 0.0486 0.5809 -0.4144
C 1.0528 0.4041 0.6821
Cl 2.7106 0.8377 0.0906
C 1.0845 -1.0084 1.2488
C 1.9619 -1.1247 2.4584
C 1.5596 -1.9331 3.6056
O 1.4416 -0.5075 3.6421
C -0.9822 1.5046 -0.2753
C -1.9476 1.6587 -1.2625
H -2.6086 0.7073 -4.3155
H -3.3624 1.8837 -3.4144
H -0.8084 -0.6427 -3.4659
H 0.9023 -0.8938 -1.7238
H 0.8516 1.1100 1.4850
H 0.0620 -1.2729 1.5266
H 1.4150 -1.7056 0.4766
H 3.0191 -0.9440 2.3051
H 2.3134 -2.3443 4.2641
H 0.6168 -2.4649 3.5692
H -1.0342 2.1157 0.6166
H -2.7433 2.3808 -1.1331

Rotational constants (GHz): 1.459, 0.330, 0.305